## Calculated effects of one substituent (gas phase, 298.15 K, ±2 kJ/mol)

### Bond dissociation enthalpy

substituent: molecule, product, bond dissociation enthalpy (kJ/mol)
tert-butyl: COC1CCN(C(C)(C)C)C1, COC1[CH]N(C(C)(C)C)CC1 + [H], 366
vinyl: C=CN1CCC(OC)C1, C=CN1[CH]C(OC)CC1 + [H], 366
phenyl: COC1CCN(c2ccccc2)C1, COC1[CH]N(c2ccccc2)CC1 + [H], 369
H: COC1CCNC1, COC1[CH]NCC1 + [H], 375
amino: COC1CCN(N)C1, COC1[CH]N(N)CC1 + [H], 377
carbamoyl: COC1CCN(C(N)=O)C1, COC1[CH]N(C(N)=O)CC1 + [H], 381
formyl: COC1CCN(C=O)C1, COC1[CH]N(C=O)CC1 + [H], 381
methoxycarbonyl: COC(=O)N1CCC(OC)C1, COC(=O)N1[CH]C(OC)CC1 + [H], 383
cyano: COC1CCN(C#N)C1, COC1[CH]N(C#N)CC1 + [H], 386
trifluoromethyl: COC1CCN(C(F)(F)F)C1, COC1[CH]N(C(F)(F)F)CC1 + [H], 388
hydroxy: COC1CCN(O)C1, COC1[CH]N(O)CC1 + [H], 392
methoxy: COC1CCN(OC)C1, COC1[CH]N(OC)CC1 + [H], 393

substituent: molecule, product, bond dissociation enthalpy (kJ/mol)
acetyl: CC(=O)C(N)Cc1ccc(Cl)cc1, CC(=O)[C](N)Cc1ccc(Cl)cc1 + [H], 318
methoxycarbonyl: COC(=O)C(N)Cc1ccc(Cl)cc1, COC(=O)[C](N)Cc1ccc(Cl)cc1 + [H], 335
cyano: N#CC(N)Cc1ccc(Cl)cc1, N#C[C](N)Cc1ccc(Cl)cc1 + [H], 348
dimethylamino: CN(C)C(N)Cc1ccc(Cl)cc1, CN(C)[C](N)Cc1ccc(Cl)cc1 + [H], 382
H: NCCc1ccc(Cl)cc1, N[CH]Cc1ccc(Cl)cc1 + [H], 385
chloro: NC(Cl)Cc1ccc(Cl)cc1, N[C](Cl)Cc1ccc(Cl)cc1 + [H], 397

### Deprotonation enthalpy

substituent: molecule, product, deprotonation enthalpy (kJ/mol)
nitro: Cc1cc([N+](=O)[O-])n[nH]1, Cc1cc([N+](=O)[O-])n[n-]1, 1396
carboxy: Cc1cc(C(=O)O)n[nH]1, Cc1cc(C(=O)O)n[n-]1, 1401
trifluoromethyl: Cc1cc(C(F)(F)F)n[nH]1, Cc1cc(C(F)(F)F)n[n-]1, 1428
acetoxy: CC(=O)Oc1cc(C)[nH]n1, CC(=O)Oc1cc(C)[n-]n1, 1441
ethynyl: C#Cc1cc(C)[nH]n1, C#Cc1cc(C)[n-]n1, 1450
phenyl: Cc1cc(-c2ccccc2)n[nH]1, Cc1cc(-c2ccccc2)n[n-]1, 1456
hydroxymethyl: Cc1cc(CO)n[nH]1, Cc1cc(CO)n[n-]1, 1456
mercapto: Cc1cc(S)n[nH]1, Cc1cc(S)n[n-]1, 1457
methylthio: CSc1cc(C)[nH]n1, CSc1cc(C)[n-]n1, 1465
cyclopropyl: Cc1cc(C2CC2)n[nH]1, Cc1cc(C2CC2)n[n-]1, 1482
ethyl: CCc1cc(C)[nH]n1, CCc1cc(C)[n-]n1, 1488
amino: Cc1cc(N)n[nH]1, Cc1cc(N)n[n-]1, 1492